# Bond lengths and angles of c1cc(C[C@H]2CC[C@@H]3OCC[C@H]3C2)nnn1, computed (gas phase, atoms numbered as in the SMILES, hydrogens last)

| bond | length (Å) |
| --- | --- |
| C1:C2 | 1.380 |
| C2:C3 | 1.384 |
| C3-C4 | 1.497 |
| C4-C5 | 1.532 |
| C5-C6 | 1.533 |
| C6-C7 | 1.532 |
| C7-C8 | 1.507 |
| C8-O9 | 1.415 |
| O9-C10 | 1.438 |
| C10-C11 | 1.541 |
| C11-C12 | 1.521 |
| C12-C13 | 1.515 |
| C3:N14 | 1.343 |
| N14:N15 | 1.320 |
| N15:N16 | 1.323 |
| N16:C1 | 1.335 |
| C13-C5 | 1.534 |
| C12-C8 | 1.514 |

| angle | value (degrees) |
| --- | --- |
| C2-C1-N16 | 122.3 |
| C1-C2-C3 | 115.9 |
| C2-C3-C4 | 123.8 |
| C2-C3-N14 | 120.4 |
| C4-C3-N14 | 115.8 |
| C3-C4-C5 | 112.3 |
| C4-C5-C6 | 109.9 |
| C4-C5-C13 | 111.9 |
| C6-C5-C13 | 111.6 |
| C5-C6-C7 | 113.2 |
| C6-C7-C8 | 107.5 |
| C7-C8-O9 | 114.2 |
| C7-C8-C12 | 111.5 |
| O9-C8-C12 | 104.3 |